Conformers of C[C@H](C(=O)OCC(=O)O)c1nnc(F)o1 (calculated, isolated molecules, atoms numbered as in the SMILES, hydrogens last, ±0.4 kJ/mol):

conformer,shape,energy above the lowest (kJ/mol)
1,C1-C2-C3-O4 -99°; C2-C3-O5-C6 -171°; C3-O5-C6-C7 73°; O5-C6-C7-O8 3°; C6-C7-O9-H22 -180°,0.00
2,C1-C2-C3-O4 -7°; C2-C3-O5-C6 170°; C3-O5-C6-C7 -74°; O5-C6-C7-O8 -2°; C6-C7-O9-H22 179°,0.21
3,C1-C2-C3-O4 13°; C2-C3-O5-C6 -173°; C3-O5-C6-C7 74°; O5-C6-C7-O8 1°; C6-C7-O9-H22 -180°,1.30
4,C1-C2-C3-O4 -112°; C2-C3-O5-C6 175°; C3-O5-C6-C7 -75°; O5-C6-C7-O8 -1°; C6-C7-O9-H22 180°,1.81